## Isomers (calculated, isolated molecules, 298.15 K)

### C6H13NOS (±0.19 kcal/mol)

| isomer | ΔH relative to the lowest isomer listed (kcal/mol) |
| --- | --- |
| CN(C)C/C=C\[S@@](C)=O | 2.2 |
| CN(C)C/C=C/[S@@](C)=O | 0.0 |

### C7H16N2O2S (±0.2 kcal/mol)

| isomer | ΔH relative to the lowest isomer listed (kcal/mol) |
| --- | --- |
| C[C@@H]1CC[C@H](S(C)(=O)=O)N1CN | 0.0 |
| C[C@@H]1CC[C@@H](S(C)(=O)=O)N1CN | 2.6 |

### C8H11NOS (±0.2 kcal/mol)

| isomer | ΔH relative to the lowest isomer listed (kcal/mol) |
| --- | --- |
| C/N=C(\Cc1cccs1)OC | 0.0 |
| C/N=C(/Cc1cccs1)OC | 3.5 |

### C6H4N6OS2 (±0.7 kcal/mol)

| isomer | ΔH relative to the lowest isomer listed (kcal/mol) |
| --- | --- |
| NC(=O)c1nncc(Sc2csnn2)n1 | 0.0 |
| N[C@@](S)(C#Cc1ncon1)c1nnns1 | 65.7 |